# Enthalpies of homolysis, calculated (gas phase, 298.15 K, some bonds left out, from a machine-learned potential, ±2 kJ/mol)

## COCCSSCF

| bond | radicals formed | enthalpy of homolysis (kJ/mol) |
| --- | --- | --- |
| C-O | [CH3] + [O]CCSSCF | 351 |
| C-O | C[O] + [CH2]CSSCF | 354 |
| C-C | [CH2]OC + [CH2]SSCF | 343 |
| C-S | [CH2]COC + FCS[S] | 265 |
| S-S | COCC[S] + FC[S] | 274 |
| C-S | COCCS[S] + [CH2]F | 251 |
| C-F | [CH2]SSCCOC + [F] | 444 |
| C-H | [CH2]OCCSSCF + [H] | 404 |
| C-H | CO[CH]CSSCF + [H] | 387 |
| C-H | COC[CH]SSCF + [H] | 400 |
| C-H | COCCSS[CH]F + [H] | 407 |

## CC(C)C(O)C=CC=O

| bond | radicals formed | enthalpy of homolysis (kJ/mol) |
| --- | --- | --- |
| C-C | [CH3] + C[CH]C(O)C=CC=O | 374 |
| C-C | C[CH]C + O=CC=C[CH]O | 242 |
| C-O | CC(C)[CH]C=CC=O + [OH] | 331 |
| C-C | CC(C)[CH]O + [CH]=CC=O | 415 |
| C-C | [CH]=CC(O)C(C)C + [CH]=O | 407 |
| C-H | C[C](C)C(O)C=CC=O + [H] | 405 |
| C-H | CC(C)[C](O)C=CC=O + [H] | 276 |
| O-H | CC(C)C([O])C=CC=O + [H] | 446 |
| C-H | CC(C)C(O)[C]=CC=O + [H] | 453 |
| C-H | CC(C)C(O)C=[C]C=O + [H] | 462 |
| C-H | CC(C)C(O)C=C[C]=O + [H] | 379 |